Calculated positions (Å) and forces (meV/Å, ±9), distorted molecules. Atoms in the order of the SMILES, hydrogens last

# O=CNC(=S)NBr

Energy above the relaxed shape: 117 meV

O1: at (-0.793, -1.009, -1.506); force (-504, 47, 469)
C2: at (-1.422, -0.403, -0.644); force (2668, -7, -893)
N3: at (-0.823, 0.315, 0.361); force (-882, -453, -42)
C4: at (0.517, 0.429, 0.727); force (532, -467, -1714)
S5: at (0.943, 1.289, 2.036); force (205, 110, 483)
N6: at (1.328, -0.147, -0.210); force (297, 573, 1217)
Br7: at (3.149, -0.158, 0.001); force (-157, -4, -14)
H8: at (-2.470, -0.316, -0.698); force (-1463, 104, 306)
H9: at (-1.433, 0.761, 1.009); force (-339, 300, 421)
H10: at (0.957, -0.671, -0.983); force (-356, -204, -232)

# CC(=O)O[C@@H](Cl)CBr

Energy above the relaxed shape: 936 meV

C1: at (-2.105, 0.405, 1.125); force (-4728, -6330, 1745)
C2: at (-1.364, 0.157, -0.062); force (1976, -178, 803)
O3: at (-1.746, -0.076, -1.141); force (-976, -348, -2489)
O4: at (-0.031, 0.162, 0.277); force (925, 742, -492)
C5: at (0.852, 0.123, -0.807); force (1046, -1701, -86)
Cl6: at (1.213, 1.684, -1.562); force (-142, 382, 273)
C7: at (2.194, -0.501, -0.358); force (-2605, 603, 2700)
Br8: at (1.911, -2.347, 0.258); force (81, 540, -212)
H9: at (-1.881, -0.478, 1.935); force (-227, 2082, -1974)
H10: at (-1.902, 1.252, 1.582); force (978, 4037, 1981)
H11: at (-3.258, 0.262, 0.943); force (2303, 611, 166)
H12: at (0.446, -0.486, -1.601); force (-306, -22, -149)
H13: at (2.572, 0.078, 0.488); force (-35, -271, -25)
H14: at (2.897, -0.521, -1.091); force (1708, -145, -2242)